**Calculated isomers of C3H3FO2 (isolated molecules, 298.15 K, ±0.3 kcal/mol)**

isomer: ΔH relative to the lowest isomer listed (kcal/mol)
- O=CC(=O)CF: 19.8
- O=C(O)/C=C/F: 0.0